**Heats of reaction (computed, gas phase, 298.15 K, ±0.03 eV)**

reaction: heat of reaction (eV)
CC(=O)C1CCCC1N + CO (methanol) = COC(C)(O)C1CCCC1N: -0.516
CC(=O)C1CCCC1N + ClCl (chlorine) = CC(=O)C1CCCC1(N)Cl + Cl (hydrogen chloride): -1.604
CC(=O)C1CCCC1N + [H][H] (hydrogen) = CC(O)C1CCCC1N: -0.707
CC(=O)C1CCCC1N + CN (methylamine) = CN=C(C)C1CCCC1N + O (water): 0.005
CC(=O)C1CCCC1N + NO (hydroxylamine) = CC(=NO)C1CCCC1N + O (water): -0.453
CC(=O)C1CCCC1N + O (water) = CC(O)(O)C1CCCC1N: -0.372
CC(=O)C1CCCC1N + C#N (hydrogen cyanide) = CC(O)(C#N)C1CCCC1N: -0.671
CC(=O)C1CCCC1N + C (methane) = CC (ethane) + NC1CCCC1C=O: 0.439
CC(=O)C1CCCC1N(C)C + [H][H] (hydrogen) = CC(O)C1CCCC1N(C)C: -0.686
CC(=O)C1CCCC1N(C)C + CO (methanol) = COC(C)(O)C1CCCC1N(C)C: -0.491
CC(=O)C1CCCC1N(C)C + C#N (hydrogen cyanide) = CN(C)C1CCCC1C(C)(O)C#N: -0.669
CC(=O)C1CCCC1N(C)C + ClCl (chlorine) = CN(C)C1CCCC1C(=O)CCl + Cl (hydrogen chloride): -1.097
CC(=O)C1CCCC1N(C)C + C (methane) = CC (ethane) + CN(C)C1CCCC1C=O: 0.432
CC(=O)C1CCCC1N(C)C + O (water) = CN(C)C1CCCC1C(C)(O)O: -0.359
CC(=O)C1CCCC1N(C)C + ClCl (chlorine) = CC(=O)C1CCC(Cl)C1N(C)C + Cl (hydrogen chloride): -1.341
CC(=O)C1CCCC1N(C)C + CN (methylamine) = CN=C(C)C1CCCC1N(C)C + O (water): 0.020